## Vibrations, calculated (gas phase, harmonic)

### CCSC1(C(=O)OC)CCCC1, C9H16O2S

Vibrational wavenumbers, cm⁻¹: 43, 50, 64, 75, 94, 125, 150, 166, 218, 226, 242, 257, 291, 348, 356, 447, 484, 597, 646, 708, 736, 767, 795, 826, 845, 888, 913, 968, 981, 995, 1007, 1043, 1057, 1061, 1075, 1083, 1171, 1185, 1204, 1222, 1231, 1242, 1266, 1273, 1303, 1305, 1314, 1340, 1352, 1357, 1416, 1477, 1486, 1496, 1498, 1500, 1500, 1502, 1507, 1512, 1524, 1768, 3044, 3055, 3058, 3061, 3061, 3064, 3071, 3101, 3109, 3120, 3124, 3132, 3138, 3141, 3146, 3178
Zero-point energy: 151.8 kcal/mol
Entropy at 298.15 K (vibrations below 60 cm^-1 counted as 60): 494.8 J/(mol K)
Rotational constants (GHz): 1.015, 0.677, 0.520

### N#CCC[C@@H](F)CO, C5H8FNO

Vibrational wavenumbers, cm⁻¹: 46, 86, 122, 187, 203, 293, 333, 367, 393, 454, 577, 681, 784, 853, 903, 961, 967, 1041, 1079, 1128, 1138, 1226, 1233, 1263, 1342, 1360, 1385, 1394, 1426, 1442, 1483, 1486, 1502, 2296, 3040, 3064, 3066, 3078, 3111, 3123, 3130, 3838
Zero-point energy: 81.3 kcal/mol
Entropy at 298.15 K (vibrations below 60 cm^-1 counted as 60): 385.6 J/(mol K)
Rotational constants (GHz): 4.362, 1.018, 1.011